Computed electron affinities of radicals (isolated molecules, 298.15 K, from a machine-learned potential, ±2 kJ/mol):

| radical | anion | electron affinity (kJ/mol) |
| --- | --- | --- |
| C=CC1CCC([NH])CO1 | C=CC1CCC([NH-])CO1 | 105.1 |
| C=CC1CCC1C=N[O] | C=CC1CCC1C=N[O-] | 160.5 |
| C=CC1CCCC1[N]C | C=CC1CCCC1[N-]C | 89.0 |